# Conformers, computed (gas phase, atoms numbered as in the SMILES, hydrogens last, from a machine-learned potential, ±0.4 kJ/mol)

## C/C(=C/B(O)O)OC(F)(F)F

| conformer | shape | ΔE (kJ/mol) |
| --- | --- | --- |
| 1 | C2-C3-B4-O5 4°; C3-B4-O5-H16 1°; C3-B4-O6-H17 -180°; C1-C2-O7-C8 -44°; C2-O7-C8-F9 -46° | 0.00 |
| 2 | C2-C3-B4-O5 4°; C3-B4-O5-H16 1°; C3-B4-O6-H17 0°; C1-C2-O7-C8 -44°; C2-O7-C8-F9 -46° | 12.16 |
| 3 | C2-C3-B4-O5 -10°; C3-B4-O5-H16 -179°; C3-B4-O6-H17 -2°; C1-C2-O7-C8 -54°; C2-O7-C8-F9 -44° | 17.62 |

## C/C(=C\B(O)O)OC(F)(F)F

| conformer | shape | ΔE (kJ/mol) |
| --- | --- | --- |
| 1 | C2-C3-B4-O5 -180°; C3-B4-O5-H16 0°; C3-B4-O6-H17 -180°; C1-C2-O7-C8 180°; C2-O7-C8-F9 61° | 0.00 |
| 2 | C2-C3-B4-O5 1°; C3-B4-O5-H16 -180°; C3-B4-O6-H17 0°; C1-C2-O7-C8 -41°; C2-O7-C8-F9 -48° | 5.06 |

## C/C(=C/B(O)O)[Si](C)(C)C

| conformer | shape | ΔE (kJ/mol) |
| --- | --- | --- |
| 1 | C2-C3-B4-O5 175°; C3-B4-O5-H15 -1°; C3-B4-O6-H16 180°; C1-C2-Si7-C8 119° | 0.00 |
| 2 | C2-C3-B4-O5 130°; C3-B4-O5-H15 176°; C3-B4-O6-H16 -2°; C1-C2-Si7-C8 24° | 4.65 |
| 3 | C2-C3-B4-O5 176°; C3-B4-O5-H15 179°; C3-B4-O6-H16 179°; C1-C2-Si7-C8 2° | 12.74 |

## C/C(=C\B(O)O)[Si](C)(C)C

| conformer | shape | ΔE (kJ/mol) |
| --- | --- | --- |
| 1 | C2-C3-B4-O5 -178°; C3-B4-O5-H15 0°; C3-B4-O6-H16 180°; C1-C2-Si7-C8 -54° | 0.00 |
| 2 | C2-C3-B4-O5 -155°; C3-B4-O5-H15 -178°; C3-B4-O6-H16 1°; C1-C2-Si7-C8 -54° | 2.09 |
| 3 | C2-C3-B4-O5 179°; C3-B4-O5-H15 -180°; C3-B4-O6-H16 0°; C1-C2-Si7-C8 179° | 2.58 |